A distorted molecule, computed positions (pm) and forces (nN, ±0.014). Atoms in the order of the SMILES, hydrogens last

## CN(C)/C=C\C=C/c1ccc(N)cc1

Energy above the relaxed shape: 24 zJ

{"atoms": ["C", "N", "C", "C", "C", "C", "C", "C", "C", "C", "C", "N", "C", "C", "H", "H", "H", "H", "H", "H", "H", "H", "H", "H", "H", "H", "H", "H", "H", "H"],
 "positions": [[-70.9, -360.3, 61.4], [15.2, -351.8, -55.9], [90.3, -474.4, -74.8], [93.7, -236.4, -66.3], [47.1, -109.9, -70.5], [-93.1, -74.8, -81.6], [-148.1, 47.0, -63.2], [-83.0, 168.7, -14.0], [23.7, 167.7, 76.6], [82.1, 285.6, 120.6], [35.6, 409.3, 75.7], [90.7, 528.0, 124.3], [-72.6, 411.7, -12.5], [-130.7, 293.4, -55.5], [-124.8, -267.4, 75.9], [-143.0, -440.7, 47.2], [-12.7, -381.5, 152.2], [21.2, -557.9, -84.5], [157.9, -495.2, 9.3], [148.8, -468.0, -166.2], [200.8, -253.0, -73.8], [120.4, -30.6, -73.6], [-158.3, -154.3, -115.9], [-244.3, 57.6, -87.6], [59.7, 73.6, 115.6], [163.5, 281.9, 191.8], [78.7, 607.1, 63.2], [186.3, 519.6, 154.8], [-111.7, 506.7, -46.7], [-214.7, 297.6, -123.8]],
 "forces": [[0.025, 0.017, -0.014], [-0.025, 0.009, 0.035], [0.013, -0.005, -0.011], [-0.001, 0.037, -0.011], [-0.054, -0.088, -0.004], [0.186, 0.049, 0.054], [5.63, -0.593, 1.413], [0.123, -0.114, 0.037], [0.042, 0.072, 0.018], [-0.038, -0.044, 0.002], [-0.026, -0.014, -0.038], [0.038, 0.04, 0.015], [-0.019, -0.035, 0.001], [-0.017, 0.052, -0.002], [-0.001, -0.001, 0.003], [-0.012, -0.008, -0.003], [-0.003, 0.002, -0.011], [0.0, -0.005, 0.006], [-0.003, 0.003, -0.007], [0.004, -0.007, 0.005], [0.013, -0.018, 0.003], [0.014, 0.024, -0.001], [-0.029, -0.011, -0.016], [-5.886, 0.634, -1.48], [0.004, -0.011, -0.005], [0.013, 0.006, 0.011], [0.005, -0.018, 0.009], [-0.025, 0.012, -0.009], [0.007, 0.005, 0.001], [0.014, 0.008, -0.003]]}